Electron affinities of radicals (computed, gas phase, 298.15 K, ±0.5 kcal/mol)

radical: anion, electron affinity (kcal/mol)
COC(=O)[CH]C=CCS: COC(=O)[CH-]C=CCS, 44.7
COC(=O)CC=CC[S]: COC(=O)CC=CC[S-], 50.8